Electron affinities of radicals (calculated, isolated molecules, 298.15 K, ±1.6 kJ/mol):

{"radical": "C=NC[S]", "anion": "C=NC[S-]", "electron_affinity_kj_per_mol": 210}